Bond dissociation enthalpy by substituent, computed (isolated molecules, 298.15 K, from a machine-learned potential, ±2 kJ/mol):

| substituent | molecule | product | bond dissociation enthalpy (kJ/mol) |
| --- | --- | --- | --- |
| acetyl | CC(=O)NC1CCN(C(C)=O)CC1 | CC(=O)NC1[CH]CN(C(C)=O)CC1 + [H] | 414.7 |
| acetoxy | CC(=O)NC1CCN(OC(C)=O)CC1 | CC(=O)NC1[CH]CN(OC(C)=O)CC1 + [H] | 415.9 |
| methoxy | CON1CCC(NC(C)=O)CC1 | CON1C[CH]C(NC(C)=O)CC1 + [H] | 421.1 |
| H | CC(=O)NC1CCNCC1 | CC(=O)NC1[CH]CNCC1 + [H] | 422.3 |
| cyano | CC(=O)NC1CCN(C#N)CC1 | CC(=O)NC1[CH]CN(C#N)CC1 + [H] | 422.6 |

| substituent | molecule | product | bond dissociation enthalpy (kJ/mol) |
| --- | --- | --- | --- |
| ethynyl | C#CCC(C)C(C)C | C#C[CH]C(C)C(C)C + [H] | 372.4 |
| methoxycarbonyl | COC(=O)CC(C)C(C)C | COC(=O)[CH]C(C)C(C)C + [H] | 392.2 |
| tert-butyl | CC(C)C(C)CC(C)(C)C | CC(C)C(C)[CH]C(C)(C)C + [H] | 406.2 |
| chloro | CC(C)C(C)CCl | CC(C)C(C)[CH]Cl + [H] | 407.9 |
| methylsulfonyl | CC(C)C(C)CS(C)(=O)=O | CC(C)C(C)[CH]S(C)(=O)=O + [H] | 415.8 |

| substituent | molecule | product | bond dissociation enthalpy (kJ/mol) |
| --- | --- | --- | --- |
| isopropenyl | C=C(C)CC(CN)CCO | C=C(C)[CH]C(CN)CCO + [H] | 352.8 |
| methoxycarbonyl | COC(=O)CC(CN)CCO | COC(=O)[CH]C(CN)CCO + [H] | 391.1 |
| acetamido | CC(=O)NCC(CN)CCO | CC(=O)N[CH]C(CN)CCO + [H] | 395.8 |
| mercapto | NCC(CS)CCO | NCC([CH]S)CCO + [H] | 396.4 |
| propargyl | C#CCCC(CN)CCO | C#CC[CH]C(CN)CCO + [H] | 416.0 |